Conformers (calculated, gas phase, atoms numbered as in the SMILES, hydrogens last, machine-learned potential, ±0.4 kJ/mol)

NCC(=O)OC(=O)C[N+](=O)[O-]:

conformer: shape | relative energy (kJ/mol)
1: H12-N1-C2-C3 57°; N1-C2-C3-O4 -1°; C2-C3-O5-C6 -166°; C3-O5-C6-O7 -128°; O5-C6-C8-N9 44° | 0.0
2: H12-N1-C2-C3 57°; N1-C2-C3-O4 -3°; C2-C3-O5-C6 157°; C3-O5-C6-O7 -26°; O5-C6-C8-N9 -17° | 2.6
3: H12-N1-C2-C3 58°; N1-C2-C3-O4 11°; C2-C3-O5-C6 -42°; C3-O5-C6-O7 -20°; O5-C6-C8-N9 -64° | 2.8
4: H12-N1-C2-C3 -59°; N1-C2-C3-O4 11°; C2-C3-O5-C6 -28°; C3-O5-C6-O7 -7°; O5-C6-C8-N9 -179° | 4.6

17
NCC(=O)OC(=O)C[N+](=O)[O-] conformer 1, 0.0 kJ/mol
N -1.60 2.15 -1.50
C -1.37 1.50 -0.24
C -0.88 0.07 -0.35
O -0.69 -0.55 -1.34
O -0.71 -0.47 0.91
C 0.00 -1.64 1.02
O -0.44 -2.58 1.59
C 1.41 -1.62 0.43
N 2.12 -0.36 0.80
O 1.83 0.66 0.18
O 2.93 -0.42 1.71
H -2.27 1.63 -2.06
H -0.75 2.19 -2.04
H -0.62 2.04 0.34
H -2.28 1.49 0.36
H 1.35 -1.64 -0.65
H 1.97 -2.44 0.84

17
NCC(=O)OC(=O)C[N+](=O)[O-] conformer 2, 2.6 kJ/mol
N 1.16 -3.07 -1.05
C 0.23 -2.05 -0.64
C 0.85 -0.83 -0.01
O 2.00 -0.63 0.22
O -0.16 0.12 0.23
C 0.03 1.08 1.18
O 0.73 0.99 2.14
C -0.87 2.28 0.95
N -1.42 2.30 -0.44
O -0.65 2.67 -1.31
O -2.57 1.94 -0.59
H 1.73 -3.36 -0.27
H 1.80 -2.69 -1.74
H -0.48 -2.46 0.08
H -0.37 -1.71 -1.49
H -1.71 2.24 1.63
H -0.29 3.18 1.09

17
NCC(=O)OC(=O)C[N+](=O)[O-] conformer 3, 2.8 kJ/mol
N 1.99 0.12 2.50
C 0.92 0.26 1.55
C 0.44 -1.06 0.97
O 0.72 -2.15 1.35
O -0.33 -0.96 -0.22
C -1.27 -0.01 -0.37
O -1.79 0.60 0.52
C -1.63 0.13 -1.82
N -0.44 0.60 -2.60
O -0.41 0.33 -3.78
O 0.38 1.26 -1.99
H 2.79 -0.34 2.08
H 1.70 -0.47 3.27
H 1.22 0.89 0.72
H 0.07 0.74 2.02
H -1.94 -0.82 -2.26
H -2.41 0.88 -1.95

17
NCC(=O)OC(=O)C[N+](=O)[O-] conformer 4, 4.6 kJ/mol
N -1.45 1.78 2.55
C -1.06 0.99 1.41
C 0.30 0.34 1.57
O 0.93 0.27 2.57
O 0.94 -0.17 0.41
C 0.25 -0.61 -0.67
O -0.93 -0.75 -0.77
C 1.27 -0.94 -1.75
N 0.54 -1.42 -2.96
O 0.36 -2.62 -3.06
O 0.17 -0.56 -3.74
H -1.48 1.20 3.38
H -0.78 2.51 2.73
H -1.78 0.20 1.23
H -1.05 1.60 0.51
H 1.83 -0.06 -2.02
H 1.92 -1.74 -1.41

CC(C)(C)[C@H]1C[C@@H](C(N)=O)C(=O)O1:

1: C1-C2-C5-C6 177°; C6-C7-C8-N9 161°; C7-C8-N9-H27 -19°; hydrogen bond N9-H···O12 2.03 Å | 0.0
2: C1-C2-C5-C6 -57°; C6-C7-C8-N9 167°; C7-C8-N9-H27 -16°; hydrogen bond N9-H···O12 2.09 Å | 0.3

C=CCNS(=O)(=O)CC:

1: C1-C2-C3-N4 -120°; C2-C3-N4-S5 -85°; C3-N4-S5-O6 15°; N4-S5-C8-C9 -65° | 0.0
2: C1-C2-C3-N4 -4°; C2-C3-N4-S5 143°; C3-N4-S5-O6 144°; N4-S5-C8-C9 61° | 2.1
3: C1-C2-C3-N4 -120°; C2-C3-N4-S5 -170°; C3-N4-S5-O6 -4°; N4-S5-C8-C9 -62° | 2.1
4: C1-C2-C3-N4 -120°; C2-C3-N4-S5 -171°; C3-N4-S5-O6 -17°; N4-S5-C8-C9 -178° | 2.7
5: C1-C2-C3-N4 -7°; C2-C3-N4-S5 168°; C3-N4-S5-O6 18°; N4-S5-C8-C9 177° | 3.8

O=C(Cc1ccccc1)[C@H]1CCN[C@H]2CCN[C@H]2C1:

1: O1-C2-C3-C4 114°; C2-C3-C4-C5 -63°; O1-C2-C10-C11 0° | 0.0
2: O1-C2-C3-C4 110°; C2-C3-C4-C5 -65°; O1-C2-C10-C11 1° | 0.1
3: O1-C2-C3-C4 -109°; C2-C3-C4-C5 58°; O1-C2-C10-C11 -83° | 5.8
4: O1-C2-C3-C4 -108°; C2-C3-C4-C5 -121°; O1-C2-C10-C11 -91° | 6.3
5: O1-C2-C3-C4 -139°; C2-C3-C4-C5 -113°; O1-C2-C10-C11 -112° | 7.6

O=C(Cc1ccccc1)[C@H]1CCN[C@H]2CCN[C@@H]2C1:

1: O1-C2-C3-C4 110°; C2-C3-C4-C5 113°; O1-C2-C10-C11 -48° | 0.0
2: O1-C2-C3-C4 82°; C2-C3-C4-C5 -55°; O1-C2-C10-C11 -123° | 1.7
3: O1-C2-C3-C4 106°; C2-C3-C4-C5 -66°; O1-C2-C10-C11 -31° | 2.0
4: O1-C2-C3-C4 -106°; C2-C3-C4-C5 62°; O1-C2-C10-C11 -92° | 2.8
5: O1-C2-C3-C4 -137°; C2-C3-C4-C5 -106°; O1-C2-C10-C11 -108° | 4.5

O=C(Cc1ccccc1)[C@H]1CCN[C@@H]2CCN[C@H]2C1:

1: O1-C2-C3-C4 119°; C2-C3-C4-C5 -78°; O1-C2-C10-C11 -77° | 0.0
2: O1-C2-C3-C4 -123°; C2-C3-C4-C5 -96°; O1-C2-C10-C11 -42° | 0.1
3: O1-C2-C3-C4 -103°; C2-C3-C4-C5 -116°; O1-C2-C10-C11 -100° | 0.2
4: O1-C2-C3-C4 78°; C2-C3-C4-C5 -57°; O1-C2-C10-C11 -120° | 0.5
5: O1-C2-C3-C4 -139°; C2-C3-C4-C5 -109°; O1-C2-C10-C11 -105° | 3.1